Reaction enthalpies from bond strengths, computed (gas phase, 298.15 K, bond dissociation enthalpies in kJ/mol, machine-learned potential, ±2 kJ/mol):

O=C1CC(Cl)CN1[N+](=O)[O-] + chlorine (ClCl) -> hydrogen chloride (Cl) + O=C1C(Cl)C(Cl)CN1[N+](=O)[O-]
Broken: H-C in O=C1CC(Cl)CN1[N+](=O)[O-] 399.6, Cl-Cl in chlorine (ClCl) 242.0
Formed: H-Cl in hydrogen chloride (Cl) 431.1, C-Cl in O=C1C(Cl)C(Cl)CN1[N+](=O)[O-] 315.3
ΔH = 641.6 - 746.4 = -104.8 kJ/mol